**Calculated geometry (isolated molecules, Å, at the energy minimum)**

31
C12H13N3O2Si
H -2.692 2.520 -1.212
C 2.220 0.464 -0.691
C 0.884 0.537 -0.370
H -2.950 1.266 0.008
O 0.004 1.030 -1.251
C 1.445 -0.338 1.854
N -0.182 -0.650 3.431
H -0.731 -1.888 -1.806
N 1.067 -0.725 3.100
C 0.482 0.134 0.936
C -1.071 -0.183 2.507
H -1.784 -1.572 -0.419
H -3.804 1.194 -1.543
H -2.471 -1.759 -2.032
H 5.377 -1.656 3.860
H 2.528 0.782 -1.676
H -2.342 -0.457 3.832
C -1.392 0.782 -3.631
N -0.819 0.209 1.290
C 2.824 -0.414 1.498
C 3.178 -0.006 0.230
C -2.860 1.453 -1.060
H -0.594 0.200 -4.093
C -1.624 -1.356 -1.474
Si -1.478 0.467 -1.801
H -2.331 0.512 -4.118
H 4.216 -0.051 -0.064
H -1.201 1.836 -3.834
C 3.796 -0.894 2.423
O -2.339 -0.138 2.921
C 4.642 -1.298 3.182

Structure: C#Cc1ccc(O[Si](C)(C)C)c2nc(O)nnc12

38
C15H16N4O3
C 1.556 1.128 -4.585
C 0.827 -2.204 -0.371
H 0.555 -2.530 2.610
N -0.554 -1.771 -0.156
N -1.002 0.420 1.478
H -0.714 -0.486 1.045
C -0.070 0.316 3.787
H 3.030 1.124 -6.310
H 0.743 1.953 4.863
C -0.786 -0.109 -1.949
C 2.340 1.125 -5.503
C 1.537 -2.294 0.966
H -0.849 1.474 5.398
C -1.720 1.350 0.822
H 2.525 -2.736 0.826
H -1.147 -2.196 -2.158
C -0.723 2.325 -1.896
H 0.563 0.448 5.805
H -2.329 -1.350 -1.151
O 0.362 -0.815 3.630
C 0.198 2.335 -2.933
O -2.181 1.136 -0.426
C -1.202 1.114 -1.421
C -1.269 -1.423 -1.391
C 0.123 -0.075 -3.002
H 0.863 -3.170 -0.889
C -0.797 0.980 2.699
H 0.454 -1.005 -3.447
C 0.109 1.089 5.056
C 0.623 1.131 -3.501
H -1.037 -2.531 0.309
N -1.954 2.415 1.551
H 1.668 -1.291 1.376
H 0.580 3.270 -3.315
N -1.360 2.170 2.765
H 1.335 -1.470 -0.996
O 0.783 -3.091 1.862
H -1.081 3.241 -1.448

Structure: C#Cc1ccc(Oc2nnc(C(C)=O)[nH]2)c(CNCCO)c1

27
C12H13OP
H -2.365 -1.621 -1.961
C -0.617 0.239 -2.897
C 1.117 0.730 1.398
H -0.411 2.036 0.686
O -0.886 -0.633 -3.692
H 4.668 -1.456 3.259
C -1.623 1.187 -2.334
C 0.777 -1.618 0.884
C -0.830 0.008 0.112
H 2.931 1.852 1.622
C 1.540 -0.610 1.476
H -2.449 1.323 -3.031
H -1.168 2.151 -2.106
C -0.067 1.008 0.727
C 3.770 -1.211 2.749
C -3.050 -1.049 -1.337
H 1.114 -2.642 0.956
H -0.957 -2.113 -0.259
H 2.024 1.656 3.108
C -0.395 -1.314 0.204
C 1.923 1.823 2.035
P -2.360 0.538 -0.741
H -3.941 -0.823 -1.922
H -3.355 -1.645 -0.477
H 0.409 0.336 -2.502
C 2.748 -0.942 2.165
H 1.453 2.791 1.877

Structure: C#Cc1ccc([P@](C)CC=O)cc1C

23
C9H6F3NO3S
H -4.625 1.478 -2.127
C 0.364 -0.863 0.054
H 1.001 -1.659 -0.302
N 3.234 0.275 1.584
O -1.070 -1.142 -1.846
S 2.053 -0.691 2.184
C -2.775 0.884 -0.958
C 0.627 -0.219 1.257
F 0.911 -1.041 -2.865
C -0.214 0.772 1.748
H 3.948 -0.253 1.105
F -0.493 0.546 -3.181
C -0.392 -0.760 -2.951
H -2.007 1.895 1.382
O 2.370 -2.032 1.815
C -0.749 -0.475 -0.669
F -0.894 -1.417 -3.975
C -1.333 1.135 1.015
O 1.827 -0.297 3.536
C -3.760 1.203 -1.578
H 3.595 0.908 2.282
C -1.618 0.519 -0.209
H 0.000 1.234 2.700

Structure: C#Cc1ccc(S(N)(=O)=O)cc1OC(F)(F)F

34
C14H15NOS3
C -2.709 -2.012 -1.877
H -0.104 1.842 3.211
H 2.055 -3.426 -0.917
H -2.641 -0.500 -0.348
H -0.023 -3.137 -3.608
H -6.362 -2.517 -1.583
H 3.267 2.913 1.192
C 2.349 -2.386 -0.808
C 0.992 3.665 2.838
H -2.481 -3.472 -3.436
S 2.112 0.841 1.539
C -4.123 -2.205 -1.761
O -1.590 0.804 1.065
C -0.607 -2.566 -2.901
C 0.067 2.541 2.394
H 0.845 2.498 0.389
C -0.458 0.831 0.626
C -1.977 -2.755 -2.806
C 0.598 1.787 1.185
N -0.001 0.064 -0.406
H -0.900 2.966 2.120
H 0.537 4.228 3.651
C -5.314 -2.372 -1.668
H 4.132 1.809 2.272
C -0.697 -0.879 -1.168
C -2.073 -1.074 -1.060
H 1.172 4.362 2.016
S 2.584 3.111 3.488
H 0.973 0.171 -0.665
H 1.944 -1.972 0.113
S 1.797 -1.431 -2.244
H 3.434 -2.311 -0.785
C 3.157 2.227 2.033
C 0.046 -1.644 -2.089

Structure: C#Cc1ccc(SC)c(NC(=O)[C@H]2CCSCS2)c1